**Calculated conformers (gas phase, atoms numbered as in the SMILES, hydrogens last, from a machine-learned potential, ±0.1 kcal/mol)**

C[C@H]1O[C@H]2[C@H](C[C@H]3CCCN[C@H]32)C[C@@H](NC(=O)[C@@H]2CCCCS2)S1

conformer: shape | ΔE (kcal/mol)
1: C13-C14-N15-C16 -90°; C14-N15-C16-O17 -2°; N15-C16-C18-C19 166°; C6 on C7 axial; C4 on C12 equatorial; C16 on C18 equatorial | 0.00
2: C13-C14-N15-C16 -86°; C14-N15-C16-O17 -3°; N15-C16-C18-C19 169°; C6 on C7 axial; C4 on C12 equatorial; C16 on C18 equatorial | 0.08
3: C13-C14-N15-C16 -145°; C14-N15-C16-O17 5°; N15-C16-C18-C19 92°; C6 on C7 axial; C4 on C12 equatorial; C16 on C18 equatorial | 0.19
4: C13-C14-N15-C16 -158°; C14-N15-C16-O17 -169°; N15-C16-C18-C19 -165°; C6 on C7 axial; C4 on C12 equatorial; C16 on C18 equatorial | 1.34
5: C13-C14-N15-C16 -90°; C14-N15-C16-O17 0°; N15-C16-C18-C19 165°; C6 on C7 equatorial; C4 on C12 axial; C16 on C18 equatorial | 3.68

C[C@H]1O[C@H]2[C@H](C[C@@H]3CCCN[C@@H]32)C[C@H](NC(=O)[C@@H]2CCCCS2)S1

1: C13-C14-N15-C16 81°; C14-N15-C16-O17 -3°; N15-C16-C18-C19 166°; C6 on C7 axial; C4 on C12 equatorial; C16 on C18 equatorial | 0.00
2: C13-C14-N15-C16 78°; C14-N15-C16-O17 0°; N15-C16-C18-C19 148° | 0.74
3: C13-C14-N15-C16 -66°; C14-N15-C16-O17 6°; N15-C16-C18-C19 94°; C6 on C7 axial; C4 on C12 equatorial; C16 on C18 equatorial | 0.89
4: C13-C14-N15-C16 148°; C14-N15-C16-O17 -5°; N15-C16-C18-C19 165° | 3.26
5: C13-C14-N15-C16 146°; C14-N15-C16-O17 -3°; N15-C16-C18-C19 166° | 4.43

C[C@H]1O[C@H]2[C@@H](C[C@H]3CCCN[C@H]32)C[C@H](NC(=O)[C@H]2CCCCS2)S1

1: C13-C14-N15-C16 147°; C14-N15-C16-O17 -11°; N15-C16-C18-C19 -153°; C6 on C7 axial; C4 on C12 equatorial; C16 on C18 axial | 0.00
2: C13-C14-N15-C16 146°; C14-N15-C16-O17 -11°; N15-C16-C18-C19 -156° | 1.88
3: C13-C14-N15-C16 -68°; C14-N15-C16-O17 6°; N15-C16-C18-C19 -146°; C6 on C7 axial; C4 on C12 equatorial; C16 on C18 axial | 3.91
4: C13-C14-N15-C16 -67°; C14-N15-C16-O17 5°; N15-C16-C18-C19 -145°; C6 on C7 axial; C4 on C12 equatorial; C16 on C18 axial | 3.91
5: C13-C14-N15-C16 85°; C14-N15-C16-O17 -9°; N15-C16-C18-C19 136°; C6 on C7 axial; C4 on C12 equatorial; C16 on C18 axial | 4.71

ON[C@H]1CCNC[C@H]1/N=N/[C@@]12CCNC[C@@H]1CCSC2

1: H21-O1-N2-C3 119°; O1-N2-C3-C4 174°; C7-C8-N9-N10 -124°; N9-N10-C11-C12 -101° | 0.00
2: H21-O1-N2-C3 127°; O1-N2-C3-C4 56°; C7-C8-N9-N10 -122°; N9-N10-C11-C12 -134° | 3.30
3: H21-O1-N2-C3 -117°; O1-N2-C3-C4 -53°; C7-C8-N9-N10 -113°; N9-N10-C11-C12 92° | 3.32
4: H21-O1-N2-C3 -126°; O1-N2-C3-C4 -176°; C7-C8-N9-N10 -112°; N9-N10-C11-C12 8° | 4.31
5: H21-O1-N2-C3 -126°; O1-N2-C3-C4 78°; C7-C8-N9-N10 -122°; N9-N10-C11-C12 -148° | 4.73

FC(F)(F)O[C@H]1C[C@H]2COCN[C@H]2S1

1: F1-C2-O5-C6 -66°; C2-O5-C6-C7 153°; C7 on C8 axial; S14 on C13 equatorial | 0.00
2: F1-C2-O5-C6 -65°; C2-O5-C6-C7 153°; C7 on C8 equatorial; S14 on C13 axial | 0.19
3: F1-C2-O5-C6 -176°; C2-O5-C6-C7 104°; C7 on C8 axial; S14 on C13 equatorial | 0.87
4: F1-C2-O5-C6 -64°; C2-O5-C6-C7 149° | 4.02

FC(F)(F)O[C@H]1C[C@H]2COCN[C@@H]2S1

1: F1-C2-O5-C6 -57°; C2-O5-C6-C7 100°; C7 on C8 equatorial; S14 on C13 equatorial | 0.00
2: F1-C2-O5-C6 158°; C2-O5-C6-C7 -84°; C7 on C8 equatorial; S14 on C13 equatorial | 2.38
3: F1-C2-O5-C6 63°; C2-O5-C6-C7 104°; C7 on C8 equatorial; S14 on C13 equatorial | 3.80
4: F1-C2-O5-C6 -175°; C2-O5-C6-C7 99° | 5.53
5: F1-C2-O5-C6 39°; C2-O5-C6-C7 -85°; C7 on C8 equatorial; S14 on C13 equatorial | 6.09